Bonds broken and formed (calculated, isolated molecules, 298.15 K, bond dissociation enthalpies in kJ/mol, from a machine-learned potential, ±3 kJ/mol)

CC(=O)c1ccc2ccccc2n1 + bromine, BrBr -> CC(=O)c1ccc2ccc(Br)cc2n1 + hydrogen bromide, Br: ΔH -42.4 kJ/mol
  broken: C-H in CC(=O)c1ccc2ccccc2n1 472.3, Br-Br in bromine, BrBr 192.5
  formed: C-Br in CC(=O)c1ccc2ccc(Br)cc2n1 342.5, H-Br in hydrogen bromide, Br 364.7